Computed conformers of C(=C/[C@@H]1CO1)/CCc1ccccc1 (isolated molecules, atoms numbered as in the SMILES, hydrogens last, from a machine-learned potential, ±0.1 kcal/mol):

conformer: shape, ΔE (kcal/mol)
1: C1-C2-C3-C4 -142°; C2-C1-C6-C7 94°; C1-C6-C7-C8 -68°; C6-C7-C8-C9 -81°, 0.00
2: C1-C2-C3-C4 -151°; C2-C1-C6-C7 -105°; C1-C6-C7-C8 -61°; C6-C7-C8-C9 97°, 1.86
3: C1-C2-C3-C4 -70°; C2-C1-C6-C7 -96°; C1-C6-C7-C8 68°; C6-C7-C8-C9 -95°, 2.05
4: C1-C2-C3-C4 106°; C2-C1-C6-C7 93°; C1-C6-C7-C8 -66°; C6-C7-C8-C9 102°, 2.12